Reaction energies (computed, gas phase, 298.15 K, ±3 kJ/mol)

reaction	type	heat of reaction (kJ/mol)	ΔG (kJ/mol)
C=CCC(C#N)OC(C)=O + O -> CC(=O)OC(C#N)CC(C)O	addition of water to the C=C bond	-53	-3
C=CCC(C#N)OC(C)=O + ClCl -> C=CC(Cl)C(C#N)OC(C)=O + Cl	chlorination of a saturated carbon	-114	-111
C=CCC(C)OC(C)=O + O -> CC(=O)OC(C)CC(C)O	addition of water to the C=C bond	-55	-5
C=CCC(C)OC(C)=O + Br -> CC(=O)OC(C)CC(C)Br	addition of hydrogen bromide to the C=C bond	-81	-34
C=CCC(C=C)OC(C)=O + ClCl -> C=CCC(C=C)OC(=O)CCl + Cl	chlorination of a saturated carbon	-96	-92
C=CCC(C=C)OC(C)=O + C=CC=C -> C=CC(CC1CC=CCC1)OC(C)=O	Diels-Alder reaction with 1,3-butadiene	-167	-104
C=CCC(CC1CO1)OC(C)=O + C=CC=C -> CC(=O)OC(CC1CC=CCC1)CC1CO1	Diels-Alder reaction with 1,3-butadiene	-165	-103
C=CCC(CC1CO1)OC(C)=O + O -> C=CCC(O)CC1CO1 + CC(=O)O	hydrolysis of the C(=O)-O bond	10	4